Deprotonation enthalpies of CC(=O)COC(=O)C(N)OC(C)=O (calculated, gas phase, 298.15 K, ±0.6 kcal/mol)

{"ion_formed": "[CH2-]C(=O)COC(=O)C(N)OC(C)=O", "atom": "C", "deprotonation_enthalpy_kcal_per_mol": 352.1}
{"ion_formed": "CC(=O)[CH-]OC(=O)C(N)OC(C)=O", "atom": "C", "deprotonation_enthalpy_kcal_per_mol": 353.4}
{"ion_formed": "[CH2-]C(=O)OC(N)C(=O)OCC(C)=O", "atom": "C", "deprotonation_enthalpy_kcal_per_mol": 359.1}
{"ion_formed": "CC(=O)COC(=O)[C-](N)OC(C)=O", "atom": "C", "deprotonation_enthalpy_kcal_per_mol": 359.5}